Calculated conformers of O=C(O)/C=C/C=C/[SiH3] (gas phase, atoms numbered as in the SMILES, hydrogens last, ±0.004 eV)

| conformer | shape | energy above the lowest (eV) |
| --- | --- | --- |
| 1 | O1-C2-O3-H9 0°; O1-C2-C4-C5 0°; C4-C5-C6-C7 180° | 0.000 |
| 2 | O1-C2-O3-H9 0°; O1-C2-C4-C5 -180°; C4-C5-C6-C7 -180° | 0.014 |
| 3 | O1-C2-O3-H9 0°; O1-C2-C4-C5 0°; C4-C5-C6-C7 29° | 0.129 |
| 4 | O1-C2-O3-H9 -180°; O1-C2-C4-C5 1°; C4-C5-C6-C7 -180° | 0.237 |
| 5 | O1-C2-O3-H9 173°; O1-C2-C4-C5 162°; C4-C5-C6-C7 179° | 0.281 |